Geometry (computed, gas phase, Å, at the energy minimum):

19
C8H9BrO
H -1.01 1.73 3.77
O -0.19 2.74 0.97
H 0.48 -2.91 -1.50
C -0.74 0.47 1.30
C -0.08 -1.36 -0.21
H 2.39 -0.90 -4.08
Br 1.88 -3.35 -3.87
H 1.33 0.01 -2.14
H -1.39 3.34 3.10
C 1.25 -1.06 -2.28
C 1.86 -1.53 -3.38
C 0.53 -1.85 -1.31
H -1.26 -0.23 1.95
C -1.45 2.27 2.94
H -0.60 -2.06 0.44
H -2.50 1.96 2.88
H 0.38 0.78 -0.42
C -0.74 1.90 1.66
C -0.12 0.03 0.19

Structure: CC(=O)/C=C/C=C\C=C/Br

26
C11H14O
H 2.78 -2.54 -0.61
H -4.42 2.12 3.10
C -1.60 1.75 1.14
O 3.96 -3.30 -2.72
H -1.87 0.44 3.60
C -2.33 2.21 2.34
H 3.40 -2.10 -4.83
H -2.34 3.29 2.47
C 0.89 -0.63 -0.18
H 2.96 -0.62 -3.94
H 1.73 -1.85 -4.27
H 1.18 -1.16 0.72
C -3.61 1.51 2.74
H -3.89 0.65 2.16
H -2.36 1.92 4.53
H -1.85 2.26 0.21
C 2.47 -1.99 -1.50
H -0.31 0.87 -1.04
C -0.03 0.35 -0.12
C 2.79 -1.70 -4.03
C 1.54 -1.02 -1.41
C -2.38 1.39 3.59
H 1.24 -0.49 -2.31
C -0.69 0.77 1.10
H -0.40 0.26 2.01
C 3.14 -2.40 -2.74

Structure: CC(=O)/C=C/C=C/C=C/C1CC1

23
C10H11NO
H -2.60 3.41 1.20
H 0.74 -1.44 -0.35
H 3.46 -0.02 -0.12
H 1.76 -3.06 -1.77
H -0.31 2.91 0.93
C -0.46 0.84 0.37
H -3.13 0.45 0.46
O 4.58 -2.18 -0.82
C -1.03 2.11 0.76
C 0.86 0.64 0.24
C 2.76 -0.83 -0.30
C 2.48 -3.29 -0.99
C -3.47 1.45 0.75
H -1.13 0.01 0.17
H 1.93 -3.57 -0.09
H -4.02 1.34 1.69
C 3.37 -2.10 -0.71
H 3.11 -4.13 -1.30
C 1.44 -0.63 -0.16
C -2.33 2.41 0.92
C -4.42 1.92 -0.26
H 1.55 1.46 0.43
N -5.16 2.31 -1.06

Structure: CC(=O)/C=C/C=C/C=C\CC#N

23
C10H11NO
H -0.71 -2.68 1.05
C 1.81 0.70 0.25
C 1.36 -1.57 -0.54
C 0.57 -2.81 -0.68
H 2.34 -1.61 -1.01
H 2.24 2.62 0.95
H -0.22 1.73 -1.21
H -0.02 -0.43 0.57
C -2.05 0.77 -0.95
C -0.78 -2.90 -0.02
H -1.91 2.51 1.26
H -1.64 2.78 -1.24
C -1.01 2.22 0.73
O 1.03 -3.74 -1.32
C -1.18 1.92 -0.74
H -1.47 -2.18 -0.46
H 0.14 2.54 2.42
C 1.47 1.87 0.83
C 0.96 -0.46 0.11
H 2.83 0.60 -0.12
N -2.75 -0.15 -1.10
H -1.17 -3.91 -0.16
C 0.15 2.21 1.38

Structure: CC(=O)/C=C/C=C\C=C/CC#N